**Geometry and vibrations of CN[C@@H]1[C@@H](Cl)SS[C@@H]1C=O, C5H8ClNOS2, calculated (gas phase, Å, at the energy minimum)**

Harmonic vibrations (cm^-1): 41, 108, 120, 145, 161, 210, 225, 266, 293, 307, 384, 425, 430, 484, 522, 690, 729, 760, 816, 842, 905, 936, 1001, 1015, 1119, 1154, 1158, 1164, 1186, 1217, 1264, 1304, 1349, 1356, 1413, 1465, 1502, 1505, 1529, 1762, 2968, 3000, 3066, 3084, 3085, 3116, 3130, 3544
Zero-point energy: 83.3 kcal/mol
Entropy at 298.15 K (vibrations below 60 cm^-1 counted as 60): 432.2 J/(mol K)
Rotational constants (GHz): 1.031, 0.856, 0.581

18
C5H8ClNOS2
C 0.0710 0.4030 0.2921
S 2.4896 0.1339 1.4285
C 0.8409 -1.9415 1.0044
H -1.1534 -1.0132 -0.4587
O 0.5216 -2.4073 -0.0633
C 0.9964 0.6266 -0.9488
N -1.2431 -0.1203 0.0071
H 1.2519 -2.5751 1.8067
H -3.0740 0.3219 -0.8747
H -1.7067 1.0358 -1.7472
H 0.3366 -0.3303 2.3150
C 0.7804 -0.4708 1.3283
C -2.0958 0.7818 -0.7558
H -2.2208 1.7105 -0.2002
Cl 0.9395 2.3486 -1.4566
H 0.6394 0.0521 -1.7995
S 2.6790 0.0577 -0.6253
H -0.0527 1.3866 0.7480